Isomers, computed (gas phase, 298.15 K):

**C8H11NO3 (±0.2 kcal/mol)**

isomer,ΔH relative to the lowest isomer listed (kcal/mol)
N#CC[C@@H](O)CC(=O)C[C@H]1CO1,0.3
N#CC[C@@H](O)CC(=O)C[C@@H]1CO1,0.0

**C7H10O3 (±0.5 kcal/mol)**

isomer,ΔH relative to the lowest isomer listed (kcal/mol)
CCC(=O)C(=O)CC(C)=O,0.0
O=C(O)C(=O)CC1CCC1,5.4
CC(=O)C/C=C\C(=O)CO,11.8

**C3H8OSSi (±0.16 kcal/mol)**

isomer,ΔH relative to the lowest isomer listed (kcal/mol)
O[C@@H](S)/C=C\[SiH3],1.0
O[C@@H](S)/C=C/[SiH3],0.0

**C6H5NO4 (±0.2 kcal/mol)**

isomer,ΔH relative to the lowest isomer listed (kcal/mol)
N#C[C@@H]1C[C@@H](C(=O)O)C(=O)O1,0.0
N#C[C@@H]1C[C@H](C(=O)O)C(=O)O1,0.9